**Calculated bond dissociation enthalpy by substituent (isolated molecules, 298.15 K, ±0.5 kcal/mol)**

substituent: molecule | product | bond dissociation enthalpy (kcal/mol)
benzyl: c1ccc(CCCCCc2ccccc2)cc1 | [CH](CCCc1ccccc1)Cc1ccccc1 + [H] | 97.0
acetamido: CC(=O)NCCCCc1ccccc1 | CC(=O)NCC[CH]Cc1ccccc1 + [H] | 97.9
carboxy: O=C(O)CCCCc1ccccc1 | O=C(O)CC[CH]Cc1ccccc1 + [H] | 99.0
methyl: CCCCCc1ccccc1 | CCC[CH]Cc1ccccc1 + [H] | 99.3
H: CCCCc1ccccc1 | CC[CH]Cc1ccccc1 + [H] | 99.3

methylthio: CSCOC(=O)NCC(C)=O | CSC[O] + CC(=O)CN[C]=O | 95.9
isopropyl: CC(=O)CNC(=O)OCC(C)C | CC(=O)CN[C]=O + CC(C)C[O] | 99.5
cyclopropyl: CC(=O)CNC(=O)OCC1CC1 | CC(=O)CN[C]=O + [O]CC1CC1 | 99.5
vinyl: C=CCOC(=O)NCC(C)=O | C=CC[O] + CC(=O)CN[C]=O | 99.7
methoxycarbonyl: COC(=O)COC(=O)NCC(C)=O | COC(=O)C[O] + CC(=O)CN[C]=O | 100.8

aminomethyl: NCc1cscc1F | NCc1[c]scc1F + [H] | 117.8
H: Fc1ccsc1 | Fc1c[c]sc1 + [H] | 117.9
acetamido: CC(=O)Nc1cscc1F | CC(=O)Nc1[c]scc1F + [H] | 118.8
acetyl: CC(=O)c1cscc1F | CC(=O)c1[c]scc1F + [H] | 119.3
formyl: O=Cc1cscc1F | O=Cc1[c]scc1F + [H] | 119.7